Conformers (calculated, gas phase, atoms numbered as in the SMILES, hydrogens last, ±0.004 eV)

CC(=O)NC[C@H](Br)CO:

| conformer | shape | relative energy (eV) |
| --- | --- | --- |
| 1 | C1-C2-N4-C5 -177°; C2-N4-C5-C6 -92°; N4-C5-C6-Br7 -174°; C5-C6-C8-O9 54°; C6-C8-O9-H19 -80°; hydrogen bond O9-H···O3 1.90 Å | 0.000 |
| 2 | C1-C2-N4-C5 -177°; C2-N4-C5-C6 -94°; N4-C5-C6-Br7 -159°; C5-C6-C8-O9 -68°; C6-C8-O9-H19 79°; hydrogen bond O9-H···O3 1.86 Å | 0.045 |
| 3 | C1-C2-N4-C5 174°; C2-N4-C5-C6 -76°; N4-C5-C6-Br7 -63°; C5-C6-C8-O9 -177°; C6-C8-O9-H19 -60° | 0.080 |
| 4 | C1-C2-N4-C5 177°; C2-N4-C5-C6 -80°; N4-C5-C6-Br7 -64°; C5-C6-C8-O9 -177°; C6-C8-O9-H19 -59° | 0.082 |
| 5 | C1-C2-N4-C5 174°; C2-N4-C5-C6 -72°; N4-C5-C6-Br7 -66°; C5-C6-C8-O9 -59°; C6-C8-O9-H19 -64° | 0.106 |

CC(=O)NC[C@H](C)CO:

| conformer | shape | relative energy (eV) |
| --- | --- | --- |
| 1 | C1-C2-N4-C5 179°; C2-N4-C5-C6 93°; N4-C5-C6-C7 61°; C5-C6-C8-O9 -56°; C6-C8-O9-H22 81°; hydrogen bond O9-H···O3 1.90 Å | 0.000 |
| 2 | C1-C2-N4-C5 180°; C2-N4-C5-C6 -93°; N4-C5-C6-C7 -177°; C5-C6-C8-O9 59°; C6-C8-O9-H22 -81°; hydrogen bond O9-H···O3 1.90 Å | 0.004 |
| 3 | C1-C2-N4-C5 179°; C2-N4-C5-C6 94°; N4-C5-C6-C7 45°; C5-C6-C8-O9 68°; C6-C8-O9-H22 -78°; hydrogen bond O9-H···O3 1.88 Å | 0.107 |
| 4 | C1-C2-N4-C5 176°; C2-N4-C5-C6 -108°; N4-C5-C6-C7 56°; C5-C6-C8-O9 63°; C6-C8-O9-H22 71°; hydrogen bond N4-H···O9 2.29 Å | 0.184 |
| 5 | C1-C2-N4-C5 -178°; C2-N4-C5-C6 78°; N4-C5-C6-C7 -179°; C5-C6-C8-O9 56°; C6-C8-O9-H22 69° | 0.187 |